Bond dissociation enthalpy by substituent (computed, isolated molecules, 298.15 K, ±1.8 kJ/mol)

| substituent | molecule | product | bond dissociation enthalpy (kJ/mol) |
| --- | --- | --- | --- |
| 2-furyl | COCC(CO)c1ccco1 | COC[C](CO)c1ccco1 + [H] | 354 |
| vinyl | C=CC(CO)COC | C=C[C](CO)COC + [H] | 358 |
| 4-fluorophenyl | COCC(CO)c1ccc(F)cc1 | COC[C](CO)c1ccc(F)cc1 + [H] | 376 |
| amino | COCC(N)CO | COC[C](N)CO + [H] | 388 |
| cyclopropyl | COCC(CO)C1CC1 | COC[C](CO)C1CC1 + [H] | 404 |
| silyl | COCC([SiH3])CO | COC[C]([SiH3])CO + [H] | 407 |
| methyl | COCC(C)CO | COC[C](C)CO + [H] | 413 |
| hydroxymethyl | COCC(CO)CO | COC[C](CO)CO + [H] | 413 |
| bromo | COCC(Br)CO | COC[C](Br)CO + [H] | 414 |
| fluoro | COCC(F)CO | COC[C](F)CO + [H] | 415 |
| H | COCCCO | COC[CH]CO + [H] | 423 |